Vibrations, calculated (gas phase, harmonic):

CC(=O)[C@@H]1c2csnc2CC[C@H]1CCc1cncc2c[nH]cc12, C18H19N3OS

Frequencies (harmonic, cm-1): 18, 30, 44, 71, 76, 77, 98, 128, 136, 155, 187, 198, 218, 248, 251, 268, 298, 308, 360, 384, 439, 440, 455, 501, 513, 544, 565, 570, 585, 601, 607, 611, 615, 657, 685, 693, 704, 722, 770, 777, 793, 800, 822, 831, 840, 852, 871, 877, 895, 918, 928, 949, 964, 972, 1006, 1029, 1047, 1064, 1087, 1092, 1102, 1116, 1138, 1154, 1165, 1184, 1197, 1216, 1246, 1250, 1265, 1275, 1280, 1297, 1304, 1312, 1332, 1339, 1349, 1383, 1387, 1389, 1393, 1397, 1400, 1406, 1445, 1461, 1473, 1479, 1484, 1486, 1488, 1499, 1499, 1503, 1548, 1562, 1597, 1659, 1755, 3002, 3025, 3031, 3034, 3036, 3043, 3059, 3063, 3082, 3090, 3103, 3119, 3150, 3162, 3163, 3228, 3260, 3275, 3666
Zero-point energy: 214.5 kcal/mol
Entropy at 298.15 K (vibrations below 60 cm^-1 counted as 60): 608.0 J/(mol K)
Rotational constants (GHz): 0.578, 0.118, 0.104

CC(=O)[C@@H]1c2onc(C#N)c2[C@H](F)[C@@H]1Cl, C9H6ClFN2O2

Frequencies (harmonic, cm-1): 54, 56, 71, 102, 118, 134, 161, 167, 205, 262, 284, 339, 388, 421, 443, 500, 519, 550, 563, 618, 666, 684, 724, 753, 821, 834, 879, 922, 942, 990, 1025, 1054, 1075, 1119, 1206, 1222, 1234, 1271, 1282, 1308, 1335, 1369, 1386, 1405, 1461, 1471, 1486, 1511, 1653, 1785, 2304, 3045, 3103, 3113, 3121, 3123, 3172
Zero-point energy: 88.4 kcal/mol
Entropy at 298.15 K (vibrations below 60 cm^-1 counted as 60): 487.4 J/(mol K)
Rotational constants (GHz): 0.942, 0.408, 0.329

CC(=O)/C=C(\S)Oc1nnsn1, C5H5N3O2S2

Frequencies (harmonic, cm-1): 20, 47, 75, 87, 109, 189, 199, 245, 291, 322, 400, 479, 492, 544, 547, 612, 622, 677, 695, 719, 746, 825, 854, 890, 952, 960, 986, 1046, 1049, 1142, 1227, 1229, 1356, 1378, 1402, 1473, 1484, 1525, 1608, 1716, 2495, 3045, 3115, 3170, 3198
Zero-point energy: 66.1 kcal/mol
Entropy at 298.15 K (vibrations below 60 cm^-1 counted as 60): 456.8 J/(mol K)
Rotational constants (GHz): 1.553, 0.371, 0.348